**Calculated bond strengths (isolated molecules, 298.15 K, ±0.02 eV)**

**O=C(O)c1nccc(CO)n1**

bond: radicals formed | bond dissociation enthalpy (eV)
- C-O: O=[C]c1nccc(CO)n1 + hydroxyl radical ([OH]) | 4.783
- C-C: O=[C]O + OCc1ccn[c]n1 | 4.304
- C-C: O=C(O)c1n[c]ccn1 + [CH2]O | 4.268
- C-O: [CH2]c1ccnc(C(=O)O)n1 + hydroxyl radical ([OH]) | 3.687
- O-H: [O]C(=O)c1nccc(CO)n1 + hydrogen atom ([H]) | 4.809
- C-H: O=C(O)c1n[c]cc(CO)n1 + hydrogen atom ([H]) | 4.734
- C-H: O=C(O)c1nc[c]c(CO)n1 + hydrogen atom ([H]) | 4.999
- C-H: O=C(O)c1nccc([CH]O)n1 + hydrogen atom ([H]) | 3.370
- O-H: [O]Cc1ccnc(C(=O)O)n1 + hydrogen atom ([H]) | 4.617

**C=Cc1cncnc1C**

- C-C: vinyl radical ([CH]=C) + Cc1[c]cncn1 | 5.040
- C-C: C=Cc1[c]ncnc1 + methyl radical ([CH3]) | 4.271
- C-H: [CH]=Cc1cncnc1C + hydrogen atom ([H]) | 4.826
- C-H: C=[C]c1cncnc1C + hydrogen atom ([H]) | 4.426
- C-H: C=Cc1[c]ncnc1C + hydrogen atom ([H]) | 4.594
- C-H: C=Cc1cn[c]nc1C + hydrogen atom ([H]) | 4.722
- C-H: [CH2]c1ncncc1C=C + hydrogen atom ([H]) | 3.982

**COC(=O)OCN(C)C**

- C-O: methyl radical ([CH3]) + CN(C)COC([O])=O | 3.761
- C-O: methoxy radical (C[O]) + CN(C)CO[C]=O | 4.359
- C-O: CO[C]=O + CN(C)C[O] | 4.435
- C-O: COC([O])=O + [CH2]N(C)C | 3.728
- C-N: [CH2]OC(=O)OC + C[N]C | 3.651
- C-N: C[N]COC(=O)OC + methyl radical ([CH3]) | 3.539
- C-H: [CH2]OC(=O)OCN(C)C + hydrogen atom ([H]) | 4.305
- C-H: COC(=O)O[CH]N(C)C + hydrogen atom ([H]) | 4.184
- C-H: [CH2]N(C)COC(=O)OC + hydrogen atom ([H]) | 4.086

**CC[Si](C)(C)C**

- C-C: methyl radical ([CH3]) + [CH2][Si](C)(C)C | 3.739
- C-Si: ethyl radical ([CH2]C) + C[Si](C)C | 3.856
- C-Si: CC[Si](C)C + methyl radical ([CH3]) | 4.026
- C-H: [CH2]C[Si](C)(C)C + hydrogen atom ([H]) | 4.262
- C-H: C[CH][Si](C)(C)C + hydrogen atom ([H]) | 4.207
- C-H: [CH2][Si](C)(C)CC + hydrogen atom ([H]) | 4.392

**C#Cc1cnc(NS(=O)(=O)c2nnon2)c(B(O)O)n1**

- C-C: [C]#C + O=S(=O)(Nc1nc[c]nc1B(O)O)c1nnon1 | 5.872
- C-N: C#Cc1cn[c]c(B(O)O)n1 + [NH]S(=O)(=O)c1nnon1 | 4.737
- N-S: C#Cc1cnc([NH])c(B(O)O)n1 + O=[S](=O)c1nnon1 | 3.091
- C-S: C#Cc1cnc(N[S](=O)=O)c(B(O)O)n1 + [c]1nnon1 | 3.714
- C-B: C#Cc1cnc(NS(=O)(=O)c2nnon2)[c]n1 + O[B]O | 5.147
- B-O: C#Cc1cnc(NS(=O)(=O)c2nnon2)c([B]O)n1 + hydroxyl radical ([OH]) | 6.720
- C-H: [C]#Cc1cnc(NS(=O)(=O)c2nnon2)c(B(O)O)n1 + hydrogen atom ([H]) | 5.751
- C-H: C#Cc1[c]nc(NS(=O)(=O)c2nnon2)c(B(O)O)n1 + hydrogen atom ([H]) | 4.738
- N-H: C#Cc1cnc([N]S(=O)(=O)c2nnon2)c(B(O)O)n1 + hydrogen atom ([H]) | 4.444
- O-H: C#Cc1cnc(NS(=O)(=O)c2nnon2)c(B([O])O)n1 + hydrogen atom ([H]) | 5.195

**ON=CC1CNCC1COc1ccnc2nncnc12**

- N-O: hydroxyl radical ([OH]) + [N]=CC1CNCC1COc1ccnc2nncnc12 | 2.761
- C-C: [CH]=NO + [CH]1CNCC1COc1ccnc2nncnc12 | 4.200
- C-C: ON=CC1[CH]CNC1 + [CH2]Oc1ccnc2nncnc12 | 3.906
- C-O: [CH2]C1CNCC1C=NO + [O]c1ccnc2nncnc12 | 3.267
- C-O: [O]CC1CNCC1C=NO + [c]1ccnc2nncnc12 | 4.617
- O-H: [O]N=CC1CNCC1COc1ccnc2nncnc12 + hydrogen atom ([H]) | 3.791
- C-H: ON=[C]C1CNCC1COc1ccnc2nncnc12 + hydrogen atom ([H]) | 4.579
- C-H: ON=C[C]1CNCC1COc1ccnc2nncnc12 + hydrogen atom ([H]) | 3.682
- C-H: ON=CC1[CH]NCC1COc1ccnc2nncnc12 + hydrogen atom ([H]) | 3.976
- N-H: ON=CC1C[N]CC1COc1ccnc2nncnc12 + hydrogen atom ([H]) | 4.073
- C-H: ON=CC1CN[CH]C1COc1ccnc2nncnc12 + hydrogen atom ([H]) | 4.005
- C-H: ON=CC1CNC[C]1COc1ccnc2nncnc12 + hydrogen atom ([H]) | 4.272
- C-H: ON=CC1CNCC1[CH]Oc1ccnc2nncnc12 + hydrogen atom ([H]) | 4.322
- C-H: ON=CC1CNCC1COc1[c]cnc2nncnc12 + hydrogen atom ([H]) | 4.981
- C-H: ON=CC1CNCC1COc1c[c]nc2nncnc12 + hydrogen atom ([H]) | 4.674
- C-H: ON=CC1CNCC1COc1ccnc2nn[c]nc12 + hydrogen atom ([H]) | 4.871